**Proton affinities (computed, gas phase, 298.15 K, ±2 kJ/mol)**

C=CC(C#CC)S(C)=O

ion formed	atom	proton affinity (kJ/mol)
C=CC(C#CC)S(C)=[OH+]	O	903

C=CC(C#N)S(C)=O

ion formed	atom	proton affinity (kJ/mol)
C=CC(C#N)S(C)=[OH+]	O	845
C=CC(C#[NH+])S(C)=O	N	783

C=CC(C(=C)C)S(C)=O

ion formed	atom	proton affinity (kJ/mol)
C=CC(C(=C)C)S(C)=[OH+]	O	903